## Reaction enthalpies from bond strengths (computed, isolated molecules, 298.15 K, bond dissociation enthalpies in kJ/mol, ±3 kJ/mol)

CSc1cccc(Cc2ccccc2)c1 + water, O -> CSc1cccc(CO)c1 + benzene, c1ccccc1: ΔH 64.8 kJ/mol
  broken: C-C in CSc1cccc(Cc2ccccc2)c1 380.2, O-H in water, O 496.4
  formed: C-O in CSc1cccc(CO)c1 340.8, C-H in benzene, c1ccccc1 471.0